## Bond lengths and angles, calculated (gas phase, atoms numbered as in the SMILES, hydrogens last)

### CS(=O)(=O)COCc1ccc(Cl)cc1

bond: length (Å)
- C1-S2: 1.764
- S2=O3: 1.433
- S2=O4: 1.438
- S2-C5: 1.796
- C5-O6: 1.392
- O6-C7: 1.441
- C7-C8: 1.500
- C8:C9: 1.393
- C9:C10: 1.392
- C10:C11: 1.387
- C11-Cl12: 1.730
- C11:C13: 1.391
- C13:C14: 1.388
- C14:C8: 1.395
- C1-H15: 1.086
- C1-H16: 1.087
- C1-H17: 1.086
- C5-H18: 1.088
- C5-H19: 1.094
- C7-H20: 1.089
- C7-H21: 1.087
- C9-H22: 1.083
- C10-H23: 1.080
- C13-H24: 1.080
- C14-H25: 1.082

angle: value (degrees)
- C1-S2-O3: 109.2
- C1-S2-O4: 107.9
- C1-S2-C5: 103.3
- O3-S2-O4: 120.1
- O3-S2-C5: 106.8
- O4-S2-C5: 108.4
- S2-C5-O6: 113.6
- C5-O6-C7: 115.9
- O6-C7-C8: 112.6
- C7-C8-C9: 120.5
- C7-C8-C14: 120.4
- C9-C8-C14: 119.2
- C8-C9-C10: 120.8
- C9-C10-C11: 119.0

### C#C/C=C(/C)[N+](=O)[O-]

bond: length (Å)
- C1#C2: 1.207
- C2-C3: 1.417
- C3=C4: 1.342
- C4-C5: 1.489
- C4-N6: 1.467
- N6=O7: 1.226
- N6-O8: 1.220
- C1-H9: 1.062
- C3-H10: 1.083
- C5-H11: 1.087
- C5-H12: 1.088
- C5-H13: 1.088

angle: value (degrees)
- C1-C2-C3: 173.2
- C2-C3-C4: 129.3
- C3-C4-C5: 124.7
- C3-C4-N6: 120.6
- C5-C4-N6: 114.7
- C4-N6-O7: 116.0
- C4-N6-O8: 118.9
- O7-N6-O8: 125.1

### C#C/C=C(\C)[N+](=O)[O-]

bond: length (Å)
- C1#C2: 1.207
- C2-C3: 1.419
- C3=C4: 1.339
- C4-C5: 1.484
- C4-N6: 1.474
- N6=O7: 1.224
- N6-O8: 1.222
- C1-H9: 1.062
- C3-H10: 1.081
- C5-H11: 1.086
- C5-H12: 1.088
- C5-H13: 1.088

angle: value (degrees)
- C1-C2-C3: 178.5
- C2-C3-C4: 122.7
- C3-C4-C5: 128.0
- C3-C4-N6: 116.4
- C5-C4-N6: 115.6
- C4-N6-O7: 116.1
- C4-N6-O8: 119.1
- O7-N6-O8: 124.8

### CO[C@@]1(S(C)(=O)=O)CC[C@@H](C(N)=O)C[C@H]1OC(=O)c1cc[nH]c1

bond: length (Å)
- C1-O2: 1.426
- O2-C3: 1.402
- C3-S4: 1.844
- S4-C5: 1.766
- S4=O6: 1.440
- S4=O7: 1.437
- C3-C8: 1.529
- C8-C9: 1.525
- C9-C10: 1.523
- C10-C11: 1.518
- C11-N12: 1.360
- C11=O13: 1.216
- C10-C14: 1.531
- C14-C15: 1.518
- C15-O16: 1.431
- O16-C17: 1.354
- C17=O18: 1.207
- C17-C19: 1.460
- C19:C20: 1.426
- C20:C21: 1.369
- C21:N22: 1.375
- N22:C23: 1.358
- C15-C3: 1.525
- C23:C19: 1.378
- C1-H24: 1.089
- C1-H25: 1.090
- C1-H26: 1.086
- C5-H27: 1.088
- C5-H28: 1.084
- C5-H29: 1.085
- C8-H30: 1.093
- C8-H31: 1.088
- C9-H32: 1.090
- C9-H33: 1.090
- C10-H34: 1.095
- N12-H35: 1.004
- N12-H36: 1.001
- C14-H37: 1.090
- C14-H38: 1.090
- C15-H39: 1.089
- C20-H40: 1.075
- C21-H41: 1.075
- N22-H42: 1.002
- C23-H43: 1.075

angle: value (degrees)
- C1-O2-C3: 117.7
- O2-C3-S4: 109.5
- O2-C3-C8: 115.2
- O2-C3-C15: 107.8
- S4-C3-C8: 105.9
- S4-C3-C15: 110.0
- C8-C3-C15: 108.3
- C3-S4-C5: 106.0
- C3-S4-O6: 106.8
- C3-S4-O7: 107.9
- C5-S4-O6: 106.8
- C5-S4-O7: 109.1
- O6-S4-O7: 119.5
- C3-C8-C9: 111.4

### CC(=O)NCCC#N

bond: length (Å)
- C1-C2: 1.506
- C2=O3: 1.219
- C2-N4: 1.362
- N4-C5: 1.444
- C5-C6: 1.532
- C6-C7: 1.462
- C7#N8: 1.156
- C1-H9: 1.088
- C1-H10: 1.087
- C1-H11: 1.086
- N4-H12: 1.003
- C5-H13: 1.087
- C5-H14: 1.087
- C6-H15: 1.089
- C6-H16: 1.089

angle: value (degrees)
- C1-C2-O3: 122.6
- C1-C2-N4: 116.0
- O3-C2-N4: 121.4
- C2-N4-C5: 120.0
- N4-C5-C6: 112.4
- C5-C6-C7: 110.7
- C6-C7-N8: 176.9

### CC(=O)N[C@@H]1CCC(=O)[C@H](C#N)C1

bond: length (Å)
- C1-C2: 1.507
- C2=O3: 1.218
- C2-N4: 1.363
- N4-C5: 1.447
- C5-C6: 1.520
- C6-C7: 1.530
- C7-C8: 1.510
- C8=O9: 1.205
- C8-C10: 1.530
- C10-C11: 1.460
- C11#N12: 1.155
- C10-C13: 1.540
- C13-C5: 1.527
- C1-H14: 1.086
- C1-H15: 1.088
- C1-H16: 1.088
- N4-H17: 1.004
- C5-H18: 1.093
- C6-H19: 1.090
- C6-H20: 1.094
- C7-H21: 1.094
- C7-H22: 1.087
- C10-H23: 1.094
- C13-H24: 1.088
- C13-H25: 1.093

angle: value (degrees)
- C1-C2-O3: 122.5
- C1-C2-N4: 115.9
- O3-C2-N4: 121.6
- C2-N4-C5: 120.9
- N4-C5-C6: 110.2
- N4-C5-C13: 111.1
- C6-C5-C13: 111.1
- C5-C6-C7: 110.8
- C6-C7-C8: 111.0
- C7-C8-O9: 123.5
- C7-C8-C10: 113.6
- O9-C8-C10: 122.9
- C8-C10-C11: 111.8
- C8-C10-C13: 109.5